Calculated geometry (gas phase, Å, at the energy minimum)

25
C11H12ClN
C -0.09 2.57 -0.78
H 0.88 2.01 1.12
H 1.89 3.11 0.07
Cl 2.33 -3.15 -0.48
H -0.50 -1.36 3.51
C 1.16 -0.93 -1.51
H -3.67 -0.46 1.07
H 1.58 1.61 -1.86
H -0.08 3.39 -1.48
H 0.84 -2.91 -2.27
H 0.06 -2.59 -0.71
C 0.93 -2.39 -1.32
N -2.16 -0.93 2.38
C 0.57 0.03 -0.79
H 1.88 -0.65 -2.28
C -1.76 -0.20 0.13
C -0.84 -1.03 2.54
C 0.90 1.46 -1.03
C -0.38 -0.30 0.30
H -1.06 2.30 -0.39
H 1.14 -0.83 1.73
C 0.08 -0.73 1.54
H -2.17 0.11 -0.82
C 1.08 2.40 0.14
C -2.60 -0.53 1.19
SMILES: ClC/C=C(\c1ccncc1)C1CC1